## Tautomeric equilibria, computed (isolated molecules, 298.15 K, ±0.6 kcal/mol)

tautomer A: tautomer B; ΔH (A to B) (kcal/mol); ΔG (A to B) (kcal/mol)
- O=[N+]([O-])c1cocc1S: O=[N+]([O-])C1=COCC1=S; 8.7; 8.9
- COc1ccc(CC(=O)NO)cc1: COc1ccc(C=C(O)NO)cc1; 20.8; 20.8
- COc1ccc(CC(=O)NO)cc1: COc1ccc(CC(O)N=O)cc1; 25.3; 25.3
- COc1ccc(CC(=O)NO)cc1: COc1ccc(CC(O)=NO)cc1; 2.9; 2.7